# Conformers of C[C@@H]1CC[C@H]1CN, calculated (isolated molecules, atoms numbered as in the SMILES, hydrogens last, ±0.004 eV)

conformer: shape | energy above the lowest (eV)
1: C4-C5-C6-N7 -67°; C5-C6-N7-H19 -60° | 0.000
2: C4-C5-C6-N7 -70°; C5-C6-N7-H19 64° | 0.003
3: C4-C5-C6-N7 172°; C5-C6-N7-H19 58° | 0.007
4: C4-C5-C6-N7 174°; C5-C6-N7-H19 -64° | 0.007
5: C4-C5-C6-N7 51°; C5-C6-N7-H19 169° | 0.020